Calculated positions (Å), displacements from the relaxed shape (Å), forces (eV/Å, ±0.009) and work on the way back, half of force times distance (eV), distorted molecules. Atoms in the order of the SMILES, hydrogens last

# C=CCc1cccnc1

atom x y z dx dy dz Fx Fy Fz work
C1 -0.766 -2.042 -2.316 0.022 -0.048 -0.085 -2.844 -2.689 6.585 0.247
C2 -0.332 -1.837 -1.027 -0.043 -0.002 -0.021 1.911 -0.202 -1.293 0.027
C3 1.057 -0.962 -0.750 0.187 -0.019 -0.070 -10.668 2.357 1.244 1.063
C4 0.439 0.150 0.283 -0.054 -0.012 0.007 3.601 -2.954 -0.731 0.082
C5 -0.552 1.021 0.051 0.005 -0.014 0.050 -0.536 -4.484 -6.030 0.121
C6 -0.849 2.001 0.823 0.003 -0.040 -0.085 -1.505 4.942 5.065 0.316
C7 -0.160 2.114 1.981 -0.068 -0.026 -0.086 4.307 0.846 3.737 0.318
N8 1.109 1.240 2.302 0.196 -0.071 -0.057 -5.460 3.405 0.131 0.660
C9 1.194 0.248 1.456 0.011 -0.104 -0.014 -1.326 2.793 -0.184 0.151
H10 -1.699 -2.663 -2.385 -0.069 -0.018 0.032 1.159 0.880 -0.738 0.060
H11 -0.326 -1.459 -2.961 0.033 0.020 0.120 1.855 2.328 -4.192 0.198
H12 -0.804 -2.357 -0.150 -0.061 0.001 0.021 0.676 0.705 -0.911 0.030
H13 1.600 -1.527 -0.206 -0.075 0.003 0.027 4.395 -3.648 3.178 0.127
H14 1.386 -0.512 -1.584 0.124 0.000 0.019 1.445 1.204 -2.873 -0.062
H15 -1.124 0.807 -0.851 0.010 -0.111 0.056 0.057 0.367 -0.111 0.023
H16 -1.584 2.798 0.779 0.074 0.061 0.053 -0.388 -0.567 -0.959 0.057
H17 -0.388 3.042 2.727 -0.090 0.130 -0.070 0.897 -2.643 -1.754 0.151
H18 2.016 -0.260 1.754 0.013 0.051 0.029 2.420 -2.642 -0.160 0.054

Sum of the work: 3.623 eV. Energy above the relaxed shape: 3.888 eV

# Cc1ccc([C@H](O)[C@@H](O)C[C@@H]2CO2)cc1

atom x y z dx dy dz Fx Fy Fz work
C1 2.108 2.575 3.343 -0.014 -0.010 0.014 -0.370 -0.349 -0.699 0.001
C2 1.682 1.917 2.044 -0.015 -0.024 0.005 -0.224 0.657 -0.159 0.007
C3 2.185 0.677 1.651 -0.004 -0.016 -0.012 -0.528 0.235 -0.133 0.000
C4 1.817 0.090 0.446 -0.009 -0.029 -0.004 -0.473 1.793 0.180 0.024
C5 0.955 0.789 -0.408 0.002 0.015 0.006 -0.052 -1.162 -0.458 0.010
C6 0.471 0.137 -1.682 -0.036 0.009 0.013 1.738 -0.243 -0.582 0.036
O7 0.516 1.092 -2.745 0.016 -0.009 -0.023 0.450 0.213 1.421 0.014
C8 -0.895 -0.463 -1.565 -0.005 0.013 0.008 -0.887 0.402 -0.862 -0.001
O9 -1.246 -0.887 -2.919 -0.013 0.008 -0.031 -0.020 0.241 1.171 0.017
C10 -0.955 -1.624 -0.613 0.000 0.016 -0.016 1.109 -0.886 0.876 0.014
C11 -2.339 -2.107 -0.363 0.031 -0.016 0.015 -0.950 1.207 -0.112 0.025
C12 -2.753 -3.472 -0.460 0.012 0.023 0.009 0.291 -0.962 -0.746 0.013
O13 -3.060 -2.576 -1.545 -0.007 0.018 0.002 0.343 -0.189 0.240 0.003
C14 0.470 2.024 -0.052 0.010 -0.001 -0.007 0.033 0.797 0.904 0.003
C15 0.829 2.610 1.161 0.001 0.014 -0.004 0.371 -0.339 0.517 0.003
H16 2.376 1.842 4.080 0.005 0.006 0.000 0.088 -0.362 0.370 0.001
H17 1.315 3.198 3.739 -0.020 -0.024 0.012 -0.075 0.104 0.051 0.000
H18 2.974 3.186 3.161 -0.031 -0.021 -0.015 0.368 0.375 -0.001 0.010
H19 2.843 0.158 2.305 -0.027 -0.011 -0.017 0.502 -0.347 0.453 0.009
H20 2.249 -0.819 0.149 0.020 0.027 -0.022 0.338 -1.129 -0.336 0.008
H21 1.167 -0.704 -1.930 -0.032 -0.018 0.020 -0.334 0.472 0.146 -0.003
H22 -0.019 0.726 -3.423 -0.016 0.010 0.025 -0.731 -0.473 -1.051 0.010
H23 -1.558 0.360 -1.223 0.013 0.039 0.025 -0.059 -0.459 -0.248 0.012
H24 -1.991 -1.496 -2.816 -0.023 0.018 0.007 0.126 0.081 -0.140 0.001
H25 -0.514 -1.335 0.371 0.017 0.006 0.008 -0.269 -0.093 -0.656 0.005
H26 -0.326 -2.471 -0.999 0.030 -0.008 -0.005 -0.505 0.731 0.164 0.011
H27 -3.011 -1.462 0.215 -0.019 -0.032 0.001 0.519 -0.041 -0.020 0.004
H28 -2.044 -4.261 -0.683 -0.036 -0.024 0.006 0.153 0.187 -0.118 0.005
H29 -3.614 -3.818 0.047 0.024 0.025 -0.019 -0.727 -0.148 0.591 0.016
H30 -0.188 2.566 -0.690 0.011 0.015 0.031 -0.321 0.135 -0.553 0.009
H31 0.457 3.599 1.451 0.018 0.029 0.015 0.094 -0.449 -0.213 0.007

Sum of the work: 0.275 eV. Energy above the relaxed shape: 0.276 eV

# C=C/C=C(\Br)C(=O)c1ccc(OC)cc1

atom x y z dx dy dz Fx Fy Fz work
C1 2.148 1.262 -3.644 -0.085 -0.039 0.007 6.590 2.753 1.709 0.328
C2 2.880 1.162 -2.426 0.032 -0.046 0.036 -11.371 -5.419 -4.443 0.137
C3 2.309 0.437 -1.313 0.059 -0.073 0.032 -3.479 0.499 -4.920 0.200
C4 2.859 0.270 -0.176 0.077 -0.069 -0.054 0.080 -0.334 3.585 0.082
Br5 4.466 1.116 0.272 -0.023 0.115 -0.048 0.297 -0.225 0.193 0.021
C6 2.168 -0.538 0.882 0.020 -0.036 -0.056 2.799 0.532 -0.045 -0.020
O7 2.927 -1.081 1.663 0.092 0.038 -0.064 -0.712 -0.644 0.646 0.066
C8 0.730 -0.615 0.930 0.066 -0.025 -0.054 -3.404 2.494 -0.909 0.119
C9 0.082 -1.728 1.382 -0.010 0.034 -0.115 -0.940 -2.811 3.050 0.218
C10 -1.333 -1.764 1.712 -0.057 0.120 0.096 0.946 -2.873 -0.411 0.219
C11 -2.165 -0.747 1.280 -0.057 0.073 0.030 -2.632 -4.517 1.037 0.074
O12 -3.586 -1.023 1.300 -0.151 0.010 -0.110 4.211 0.232 0.820 0.362
C13 -4.368 0.103 1.033 -0.062 0.073 -0.032 1.081 0.909 0.318 0.005
C14 -1.572 0.286 0.732 -0.018 -0.075 -0.032 2.976 5.143 -1.751 0.192
C15 -0.174 0.526 0.586 -0.003 0.063 -0.042 -0.759 -7.553 2.413 0.287
H16 1.260 0.786 -3.766 -0.004 -0.065 0.049 -2.377 -1.229 -0.692 -0.028
H17 2.735 1.901 -4.473 0.047 0.076 0.005 -2.016 -1.646 1.715 0.106
H18 3.615 1.666 -2.290 -0.204 0.006 0.022 9.160 5.769 1.350 0.902
H19 1.220 0.088 -1.530 -0.059 0.029 -0.014 2.152 0.163 0.675 0.066
H20 0.709 -2.625 1.778 -0.035 -0.056 -0.021 -1.119 1.647 -1.006 0.016
H21 -1.808 -2.756 2.096 -0.078 0.032 0.100 1.048 2.025 -0.603 0.039
H22 -4.007 1.020 1.695 0.104 0.109 0.018 -1.310 -1.756 -1.346 0.176
H23 -5.305 -0.372 1.239 0.004 -0.039 -0.021 -1.139 1.089 0.184 0.025
H24 -4.251 0.288 -0.044 -0.042 -0.001 -0.054 -0.378 0.677 0.275 0.000
H25 -2.120 1.138 0.452 0.055 -0.063 -0.043 -0.998 0.853 -0.428 0.045
H26 0.325 1.344 0.361 0.074 -0.044 0.099 1.294 4.220 -1.416 0.115

Sum of the work: 3.753 eV. Energy above the relaxed shape: 3.728 eV